Reaction enthalpies from bond strengths, calculated (gas phase, 298.15 K, bond dissociation enthalpies in kcal/mol, ±0.6 kcal/mol)

Nc1csc(-c2ccccc2)n1 + hydrogen fluoride, F → Fc1csc(-c2ccccc2)n1 + ammonia, N: ΔH 8.9 kcal/mol
  broken: C-N in Nc1csc(-c2ccccc2)n1 107.1, F-H in hydrogen fluoride, F 136.3
  formed: C-F in Fc1csc(-c2ccccc2)n1 127.3, N-H in ammonia, N 107.2